Calculated conformers (isolated molecules, atoms numbered as in the SMILES, hydrogens last, machine-learned potential, ±0.4 kJ/mol)

COCC(=N)Cc1ccncc1

conformer: shape, ΔE (kJ/mol)
1: C1-O2-C3-C4 177°; O2-C3-C4-N5 1°; C3-C4-C6-C7 72°; C4-C6-C7-C8 58°; hydrogen bond N5-H···O2 2.17 Å, 0.0
2: C1-O2-C3-C4 -82°; O2-C3-C4-N5 -11°; C3-C4-C6-C7 63°; C4-C6-C7-C8 63°; hydrogen bond N5-H···O2 2.25 Å, 3.1
3: C1-O2-C3-C4 175°; O2-C3-C4-N5 140°; C3-C4-C6-C7 -59°; C4-C6-C7-C8 103°, 5.4
4: C1-O2-C3-C4 -72°; O2-C3-C4-N5 135°; C3-C4-C6-C7 -62°; C4-C6-C7-C8 90°, 6.3

COCC(=N)Oc1ccccc1

1: C1-O2-C3-C4 -178°; O2-C3-C4-N5 1°; C3-C4-O6-C7 -180°; C4-O6-C7-C8 112°; hydrogen bond N5-H···O2 2.22 Å, 0.0
2: C1-O2-C3-C4 -180°; O2-C3-C4-N5 0°; C3-C4-O6-C7 -180°; C4-O6-C7-C8 91°; hydrogen bond N5-H···O2 2.23 Å, 0.1
3: C1-O2-C3-C4 -81°; O2-C3-C4-N5 -12°; C3-C4-O6-C7 176°; C4-O6-C7-C8 -64°, 0.9
4: C1-O2-C3-C4 82°; O2-C3-C4-N5 13°; C3-C4-O6-C7 -177°; C4-O6-C7-C8 -62°, 1.2

COCC(C)=N

1: C1-O2-C3-C4 -180°; O2-C3-C4-C5 -180°; hydrogen bond N6-H···O2 2.16 Å, 0.0
2: C1-O2-C3-C4 -81°; O2-C3-C4-C5 170°; hydrogen bond N6-H···O2 2.25 Å, 1.6
3: C1-O2-C3-C4 -71°; O2-C3-C4-C5 -51°, 5.8
4: C1-O2-C3-C4 179°; O2-C3-C4-C5 -41°, 6.0
5: C1-O2-C3-C4 68°; O2-C3-C4-C5 48°, 7.5

COCCC(=N)C(F)(F)F

1: C1-O2-C3-C4 180°; O2-C3-C4-C5 -180°; C3-C4-C5-N6 0°; C4-C5-C7-F8 -180°, 0.0
2: C1-O2-C3-C4 -176°; O2-C3-C4-C5 68°; C3-C4-C5-N6 -56°; C4-C5-C7-F8 -180°; hydrogen bond N6-H···O2 2.23 Å, 4.5
3: C1-O2-C3-C4 180°; O2-C3-C4-C5 180°; C3-C4-C5-N6 -80°; C4-C5-C7-F8 -176°, 4.7
4: C1-O2-C3-C4 175°; O2-C3-C4-C5 -58°; C3-C4-C5-N6 127°; C4-C5-C7-F8 76°, 4.9
5: C1-O2-C3-C4 -67°; O2-C3-C4-C5 -48°; C3-C4-C5-N6 107°; C4-C5-C7-F8 64°, 7.1

COCCC(=N)C=O

1: C1-O2-C3-C4 -179°; O2-C3-C4-C5 -67°; C3-C4-C5-N6 28°; C4-C5-C7-O8 2°; hydrogen bond N6-H···O2 2.15 Å, 0.0
2: C1-O2-C3-C4 -176°; O2-C3-C4-C5 65°; C3-C4-C5-N6 -95°; C4-C5-C7-O8 0°, 1.5
3: C1-O2-C3-C4 -174°; O2-C3-C4-C5 66°; C3-C4-C5-N6 -81°; C4-C5-C7-O8 0°, 1.7
4: C1-O2-C3-C4 71°; O2-C3-C4-C5 60°; C3-C4-C5-N6 -15°; C4-C5-C7-O8 0°; hydrogen bond N6-H···O2 2.17 Å, 4.4
5: C1-O2-C3-C4 -176°; O2-C3-C4-C5 59°; C3-C4-C5-N6 98°; C4-C5-C7-O8 175°, 5.4

COCCC(=N)[S@@](C)=O

1: C1-O2-C3-C4 171°; O2-C3-C4-C5 -73°; C3-C4-C5-N6 -135°; C4-C5-S7-C8 70°; hydrogen bond N6-H···O9 2.03 Å, 0.0
2: C1-O2-C3-C4 -175°; O2-C3-C4-C5 69°; C3-C4-C5-N6 57°; C4-C5-S7-C8 74°; hydrogen bond N6-H···O9 2.11 Å, 0.5
3: C1-O2-C3-C4 -179°; O2-C3-C4-C5 180°; C3-C4-C5-N6 -12°; C4-C5-S7-C8 69°; hydrogen bond N6-H···O9 2.08 Å, 4.9
4: C1-O2-C3-C4 177°; O2-C3-C4-C5 178°; C3-C4-C5-N6 57°; C4-C5-S7-C8 71°; hydrogen bond N6-H···O9 2.10 Å, 7.9
5: C1-O2-C3-C4 -77°; O2-C3-C4-C5 -176°; C3-C4-C5-N6 -75°; C4-C5-S7-C8 76°; hydrogen bond N6-H···O9 2.11 Å, 12.5